## Calculated effects of one substituent (isolated molecules, 298.15 K, ±2 kJ/mol)

### Bond dissociation enthalpy

substituent: molecule; product; bond dissociation enthalpy (kJ/mol)
trimethylsilyl: CC#Cc1ccc([Si](C)(C)C)cc1; CC#Cc1c[c]c([Si](C)(C)C)cc1 + [H]; 463.3
dimethylamino: CC#Cc1ccc(N(C)C)cc1; CC#Cc1c[c]c(N(C)C)cc1 + [H]; 465.4
cyclobutyl: CC#Cc1ccc(C2CCC2)cc1; CC#Cc1c[c]c(C2CCC2)cc1 + [H]; 468.8
methyl: CC#Cc1ccc(C)cc1; CC#Cc1c[c]c(C)cc1 + [H]; 471.0
2-hydroxyethyl: CC#Cc1ccc(CCO)cc1; CC#Cc1c[c]c(CCO)cc1 + [H]; 471.9
chloromethyl: CC#Cc1ccc(CCl)cc1; CC#Cc1c[c]c(CCl)cc1 + [H]; 473.5
cyano: CC#Cc1ccc(C#N)cc1; CC#Cc1c[c]c(C#N)cc1 + [H]; 479.2
fluoro: CC#Cc1ccc(F)cc1; CC#Cc1c[c]c(F)cc1 + [H]; 482.1

### Deprotonation enthalpy

substituent: molecule; product; deprotonation enthalpy (kJ/mol)
4-cyanophenyl: CC(=O)C(=O)Cc1ccc(C#N)cc1; [CH2-]C(=O)C(=O)Cc1ccc(C#N)cc1; 1438.7
hydroxymethyl: CC(=O)C(=O)CCO; [CH2-]C(=O)C(=O)CCO; 1440.1
carboxymethyl: CC(=O)C(=O)CCC(=O)O; [CH2-]C(=O)C(=O)CCC(=O)O; 1442.2
trifluoromethyl: CC(=O)C(=O)CC(F)(F)F; [CH2-]C(=O)C(=O)CC(F)(F)F; 1448.1
mercapto: CC(=O)C(=O)CS; [CH2-]C(=O)C(=O)CS; 1458.4
benzyl: CC(=O)C(=O)CCc1ccccc1; [CH2-]C(=O)C(=O)CCc1ccccc1; 1472.8
4-methoxyphenyl: COc1ccc(CC(=O)C(C)=O)cc1; [CH2-]C(=O)C(=O)Cc1ccc(OC)cc1; 1473.0
vinyl: C=CCC(=O)C(C)=O; C=CCC(=O)C([CH2-])=O; 1476.3
4-aminophenyl: CC(=O)C(=O)Cc1ccc(N)cc1; [CH2-]C(=O)C(=O)Cc1ccc(N)cc1; 1477.6
dimethylamino: CC(=O)C(=O)CN(C)C; [CH2-]C(=O)C(=O)CN(C)C; 1480.7
allyl: C=CCCC(=O)C(C)=O; C=CCCC(=O)C([CH2-])=O; 1481.0
trimethylsilyl: CC(=O)C(=O)C[Si](C)(C)C; [CH2-]C(=O)C(=O)C[Si](C)(C)C; 1481.8

### Proton affinity

substituent: molecule; product; proton affinity (kJ/mol)
cyano: N#Cc1cccc(S(=O)(=O)NCC(=O)O)c1; N#Cc1cccc(S(=O)(=[OH+])NCC(=O)O)c1; 821.2
trifluoromethyl: O=C(O)CNS(=O)(=O)c1cccc(C(F)(F)F)c1; O=C(O)CNS(=O)(=[OH+])c1cccc(C(F)(F)F)c1; 830.3
acetoxy: CC(=O)Oc1cccc(S(=O)(=O)NCC(=O)O)c1; CC(=O)Oc1cccc(S(=O)(=[OH+])NCC(=O)O)c1; 836.7
chloro: O=C(O)CNS(=O)(=O)c1cccc(Cl)c1; O=C(O)CNS(=O)(=[OH+])c1cccc(Cl)c1; 848.7
carbamoyl: NC(=O)c1cccc(S(=O)(=O)NCC(=O)O)c1; NC(=O)c1cccc(S(=O)(=[OH+])NCC(=O)O)c1; 850.4
hydroxy: O=C(O)CNS(=O)(=O)c1cccc(O)c1; O=C(O)CNS(=O)(=[OH+])c1cccc(O)c1; 852.6
ethynyl: C#Cc1cccc(S(=O)(=O)NCC(=O)O)c1; C#Cc1cccc(S(=O)(=[OH+])NCC(=O)O)c1; 856.8
isopropyl: CC(C)c1cccc(S(=O)(=O)NCC(=O)O)c1; CC(C)c1cccc(S(=O)(=[OH+])NCC(=O)O)c1; 857.9
aminomethyl: NCc1cccc(S(=O)(=O)NCC(=O)O)c1; NCc1cccc(S(=O)(=[OH+])NCC(=O)O)c1; 859.3
hydroxymethyl: O=C(O)CNS(=O)(=O)c1cccc(CO)c1; O=C(O)CNS(=O)(=[OH+])c1cccc(CO)c1; 860.3
methoxy: COc1cccc(S(=O)(=O)NCC(=O)O)c1; COc1cccc(S(=O)(=[OH+])NCC(=O)O)c1; 861.0
dimethylamino: CN(C)c1cccc(S(=O)(=O)NCC(=O)O)c1; CN(C)c1cccc(S(=O)(=[OH+])NCC(=O)O)c1; 873.3